Computed reaction thermochemistry (isolated molecules, 298.15 K, ±0.7 kcal/mol)

{"reaction": "COc1ccccc1 + ClCl → COc1cccc(Cl)c1 + Cl", "type": "chlorination of the aromatic ring", "delta_h_kcal_per_mol": -29.6, "gibbs_energy_of_reaction_kcal_per_mol": -29.2}
{"reaction": "COc1ccccc1 + ClCl → COc1ccc(Cl)cc1 + Cl", "type": "chlorination of the aromatic ring", "delta_h_kcal_per_mol": -29.1, "gibbs_energy_of_reaction_kcal_per_mol": -28.6}
{"reaction": "COc1ccccc1 + ClCl → ClCOc1ccccc1 + Cl", "type": "chlorination of a saturated carbon", "delta_h_kcal_per_mol": -30.2, "gibbs_energy_of_reaction_kcal_per_mol": -29.6}
{"reaction": "COc1ccccc1 + O[N+](=O)[O-] → COc1cccc([N+](=O)[O-])c1 + O", "type": "nitration of the aromatic ring with nitric acid", "delta_h_kcal_per_mol": -31.1, "gibbs_energy_of_reaction_kcal_per_mol": -29.7}
{"reaction": "CC(=O)NCC(=O)CCN + C#N → CC(=O)NCC(O)(C#N)CCN", "type": "addition of hydrogen cyanide to the carbonyl group", "delta_h_kcal_per_mol": -14.7, "gibbs_energy_of_reaction_kcal_per_mol": -2.4}
{"reaction": "CC(=O)NCC(=O)CCN + [H][H] → CC(=O)NCC(O)CCN", "type": "hydrogenation of the C=O bond", "delta_h_kcal_per_mol": -16.3, "gibbs_energy_of_reaction_kcal_per_mol": -6.8}
{"reaction": "CC(=O)NCC(=O)CCN + ClCl → CC(=O)NCC(=O)CC(N)Cl + Cl", "type": "chlorination of a saturated carbon", "delta_h_kcal_per_mol": -34.7, "gibbs_energy_of_reaction_kcal_per_mol": -33.6}
{"reaction": "CC(=O)NCC(=O)CCN + C → CC(=O)CCN + CNC(C)=O", "type": "exchange of groups with methane", "delta_h_kcal_per_mol": 5.2, "gibbs_energy_of_reaction_kcal_per_mol": 1.9}
{"reaction": "C=Cc1ccc(CO)nc1 + C=CC=C → OCc1ccc(C2CC=CCC2)cn1", "type": "Diels-Alder reaction with 1,3-butadiene", "delta_h_kcal_per_mol": -37.7, "gibbs_energy_of_reaction_kcal_per_mol": -22.9}
{"reaction": "C=Cc1ccc(CO)nc1 + Cl → OCc1ccc(CCCl)cn1", "type": "addition of hydrogen chloride to the C=C bond", "delta_h_kcal_per_mol": -12.5, "gibbs_energy_of_reaction_kcal_per_mol": -1.7}
{"reaction": "C=Cc1ccc(CO)nc1 + [H][H] → CCc1ccc(CO)nc1", "type": "hydrogenation of the C=C bond", "delta_h_kcal_per_mol": -28.3, "gibbs_energy_of_reaction_kcal_per_mol": -19.8}
{"reaction": "C=Cc1ccc(CO)nc1 + ClCl → C=Cc1cnc(CO)c(Cl)c1 + Cl", "type": "chlorination of the aromatic ring", "delta_h_kcal_per_mol": -28.9, "gibbs_energy_of_reaction_kcal_per_mol": -28.1}
{"reaction": "CC(=O)OCC=Cc1cccc(C)c1 + O[N+](=O)[O-] → CC(=O)OCC=Cc1cccc(C)c1[N+](=O)[O-] + O", "type": "nitration of the aromatic ring with nitric acid", "delta_h_kcal_per_mol": -26.4, "gibbs_energy_of_reaction_kcal_per_mol": -24.4}
{"reaction": "CC(=O)OCC=Cc1cccc(C)c1 + O → CC(=O)O + Cc1cccc(C=CCO)c1", "type": "hydrolysis of the C(=O)-O bond", "delta_h_kcal_per_mol": 3.8, "gibbs_energy_of_reaction_kcal_per_mol": 2.0}
{"reaction": "CC(=O)OCC=Cc1cccc(C)c1 + C → CC + Cc1cccc(C=CCOC=O)c1", "type": "exchange of groups with methane", "delta_h_kcal_per_mol": 10.0, "gibbs_energy_of_reaction_kcal_per_mol": 9.7}
{"reaction": "CC(=O)OCC=Cc1cccc(C)c1 + Br → CC(=O)OCC(Br)Cc1cccc(C)c1", "type": "addition of hydrogen bromide to the C=C bond", "delta_h_kcal_per_mol": -16.4, "gibbs_energy_of_reaction_kcal_per_mol": -4.3}
{"reaction": "CC(=O)c1cc2ccc(C#N)cc2o1 + NO → CC(=NO)c1cc2ccc(C#N)cc2o1 + O", "type": "oxime formation", "delta_h_kcal_per_mol": -11.6, "gibbs_energy_of_reaction_kcal_per_mol": -9.4}
{"reaction": "CC(=O)c1cc2ccc(C#N)cc2o1 + O[N+](=O)[O-] → CC(=O)c1cc2cc([N+](=O)[O-])c(C#N)cc2o1 + O", "type": "nitration of the aromatic ring with nitric acid", "delta_h_kcal_per_mol": -22.8, "gibbs_energy_of_reaction_kcal_per_mol": -21.3}
{"reaction": "CC(=O)c1cc2ccc(C#N)cc2o1 + [H][H] → CC(O)c1cc2ccc(C#N)cc2o1", "type": "hydrogenation of the C=O bond", "delta_h_kcal_per_mol": -13.2, "gibbs_energy_of_reaction_kcal_per_mol": -4.4}
{"reaction": "CC(=O)c1cc2ccc(C#N)cc2o1 + C → CC + N#Cc1ccc2cc(C=O)oc2c1", "type": "exchange of groups with methane", "delta_h_kcal_per_mol": 10.8, "gibbs_energy_of_reaction_kcal_per_mol": 10.3}
{"reaction": "CN(C=Cc1ccco1)CP(C)C + O → CN(CC(O)c1ccco1)CP(C)C", "type": "addition of water to the C=C bond", "delta_h_kcal_per_mol": -2.3, "gibbs_energy_of_reaction_kcal_per_mol": 9.8}
{"reaction": "CN(C=Cc1ccco1)CP(C)C + [H][H] → CN(CCc1ccco1)CP(C)C", "type": "hydrogenation of the C=C bond", "delta_h_kcal_per_mol": -19.5, "gibbs_energy_of_reaction_kcal_per_mol": -10.5}
{"reaction": "CN(C=Cc1ccco1)CP(C)C + O → CN(CP(C)C)C(O)Cc1ccco1", "type": "addition of water to the C=C bond", "delta_h_kcal_per_mol": -5.8, "gibbs_energy_of_reaction_kcal_per_mol": 5.9}
{"reaction": "CN(C=Cc1ccco1)CP(C)C + ClCl → CN(C=Cc1occc1Cl)CP(C)C + Cl", "type": "chlorination of the aromatic ring", "delta_h_kcal_per_mol": -27.6, "gibbs_energy_of_reaction_kcal_per_mol": -26.9}